## Reaction enthalpies from bond strengths, calculated (gas phase, 298.15 K, bond dissociation enthalpies in kcal/mol, ±0.6 kcal/mol)

CC(C)(C)c1cccc(C(=O)C[N+](=O)[O-])c1 + [H][H] → O=CC[N+](=O)[O-] + CC(C)(C)c1ccccc1: ΔH 1.3 kcal/mol
  broken: C-C in CC(C)(C)c1cccc(C(=O)C[N+](=O)[O-])c1 100.0, H-H in [H][H] 104.1
  formed: C-H in O=CC[N+](=O)[O-] 90.5, C-H in CC(C)(C)c1ccccc1 112.3